Computed geometry (gas phase, Å, at the energy minimum)

COCc1ccc(COC)s1, C8H12O2S

Rotational constants (GHz): 2.384, 0.488, 0.466

23
COCc1ccc(COC)s1 C8H12O2S
S 0.7789 -0.7586 0.2187
C -0.2026 0.2663 1.1941
H -0.0604 -0.1457 -3.3425
C 2.2961 0.8298 -2.8724
H -0.7988 0.9849 3.0884
H 3.3576 0.8384 -3.0991
H 2.1231 1.3469 -1.9256
O -0.3031 -1.0176 3.2593
H 1.7521 1.3540 -3.6647
H -1.7055 -2.4300 3.5778
H -1.4199 1.3011 -1.7454
C -0.8652 0.7943 -0.9693
H -2.3448 -0.7717 3.5114
H -1.8628 -1.6006 2.0138
H 0.3191 -1.7370 -2.6611
C -0.0859 0.2546 2.6869
H -1.7316 1.7394 0.8439
H 0.9157 0.5450 2.9996
C -1.6271 -1.4724 3.0728
C 0.0793 -0.1562 -1.2350
C -1.0332 1.0299 0.4240
O 1.9020 -0.5247 -2.8041
C 0.5169 -0.6703 -2.5716

CC(C)C[C@@H](CN)c1ccc(Cl)cc1, C12H18ClN

Rotational constants (GHz): 0.893, 0.322, 0.281

32
CC(C)C[C@@H](CN)c1ccc(Cl)cc1 C12H18ClN
H -0.9474 3.5642 -2.3076
H 0.8970 1.9894 -1.8204
C -0.1161 1.7289 -1.5402
H 1.0938 -0.9719 -2.7207
H -0.3078 -1.6333 3.1924
H 1.7069 0.1234 -0.7176
C -2.7152 1.0861 -0.8174
C -1.1452 2.6219 -1.8189
C 0.6739 -0.1828 1.9089
H 1.4508 -1.6239 3.3216
H -0.1932 -3.0990 -2.4710
H -0.2214 0.4397 1.8224
H -0.1397 -1.8034 0.7402
H 1.6046 -1.7691 0.8094
H -1.8912 -0.7300 -0.0532
H 1.6988 -2.1604 -1.5677
C 0.8631 -1.4927 -1.7842
N -0.3487 -2.3059 -1.8645
C 1.8883 0.7374 1.9547
H 0.5070 -0.3345 4.0681
H -3.7297 0.8463 -0.5350
C 0.7192 -1.1308 0.7118
Cl -3.7348 3.3927 -1.7865
C -2.4410 2.2896 -1.4525
C 0.7800 -0.4536 -0.6574
H 1.9335 1.3984 1.0895
H 1.8649 1.3635 2.8466
C -1.6734 0.2059 -0.5486
H -1.1002 -1.7687 -2.2774
H 2.8095 0.1505 1.9823
C 0.5711 -0.9884 3.1983
C -0.3573 0.5103 -0.9055